## Isomers of C7H9F2NO3, computed (isolated molecules, 298.15 K, ±1 kJ/mol)

| isomer | enthalpy above the lowest of these (kJ/mol) |
| --- | --- |
| CC(=O)N/C(O)=C\C(=O)CC(F)F | 0 |
| CC(=O)N/C(O)=C/C(=O)CC(F)F | 7 |